Computed conformers (gas phase, atoms numbered as in the SMILES, hydrogens last, ±0.4 kJ/mol)

Cc1ccc(/C=C\[C@@H]2C[C@@H]2C2CC2)cc1

conformer	shape	energy above the lowest (kJ/mol)
1	C4-C5-C6-C7 -35°; C6-C7-C8-C9 -169°; C9-C10-C11-C12 3°	0.00
2	C4-C5-C6-C7 147°; C6-C7-C8-C9 -172°; C9-C10-C11-C12 115°	0.70
3	C4-C5-C6-C7 -36°; C6-C7-C8-C9 -171°; C9-C10-C11-C12 -177°	0.71
4	C4-C5-C6-C7 31°; C6-C7-C8-C9 137°; C9-C10-C11-C12 109°	3.20
5	C4-C5-C6-C7 29°; C6-C7-C8-C9 134°; C9-C10-C11-C12 59°	4.14

Cc1ccc(/C=C\[C@@H]2C[C@H]2C2CC2)cc1

conformer	shape	energy above the lowest (kJ/mol)
1	C4-C5-C6-C7 147°; C6-C7-C8-C9 -164°; C9-C10-C11-C12 -55°	0.00
2	C4-C5-C6-C7 -41°; C6-C7-C8-C9 -153°; C9-C10-C11-C12 69°	0.12
3	C4-C5-C6-C7 146°; C6-C7-C8-C9 -170°; C9-C10-C11-C12 176°	0.49
4	C4-C5-C6-C7 146°; C6-C7-C8-C9 -169°; C9-C10-C11-C12 175°	0.61
5	C4-C5-C6-C7 31°; C6-C7-C8-C9 121°; C9-C10-C11-C12 -171°	5.69

Cc1ccc(/C=C/[C@@H]2C[C@H]2C2CCC2)cc1

conformer	shape	energy above the lowest (kJ/mol)
1	C4-C5-C6-C7 10°; C6-C7-C8-C9 -146°; C9-C10-C11-C12 37°	0.00
2	C4-C5-C6-C7 161°; C6-C7-C8-C9 -151°; C9-C10-C11-C12 137°	0.55
3	C4-C5-C6-C7 161°; C6-C7-C8-C9 -20°; C9-C10-C11-C12 -93°	2.98
4	C4-C5-C6-C7 -178°; C6-C7-C8-C9 90°; C9-C10-C11-C12 -93°	4.07
5	C4-C5-C6-C7 -11°; C6-C7-C8-C9 90°; C9-C10-C11-C12 162°	4.34

Cc1ccc(/C=C\[C@@H]2C[C@H]2C2CCC2)cc1

conformer	shape	energy above the lowest (kJ/mol)
1	C4-C5-C6-C7 145°; C6-C7-C8-C9 -165°; C9-C10-C11-C12 -95°	0.00
2	C4-C5-C6-C7 144°; C6-C7-C8-C9 -160°; C9-C10-C11-C12 167°	3.94
3	C4-C5-C6-C7 -155°; C6-C7-C8-C9 125°; C9-C10-C11-C12 -82°	6.59
4	C4-C5-C6-C7 37°; C6-C7-C8-C9 117°; C9-C10-C11-C12 -82°	6.76

Cc1ccc(/C=C/[C@@H]2C[C@@H]2C=O)cc1

conformer	shape	energy above the lowest (kJ/mol)
1	C4-C5-C6-C7 -173°; C6-C7-C8-C9 -150°; C9-C10-C11-O12 -18°	0.00
2	C4-C5-C6-C7 -7°; C6-C7-C8-C9 -27°; C9-C10-C11-O12 147°	6.12
3	C4-C5-C6-C7 177°; C6-C7-C8-C9 -26°; C9-C10-C11-O12 147°	6.25
4	C4-C5-C6-C7 -16°; C6-C7-C8-C9 114°; C9-C10-C11-O12 151°	10.55

Cc1ccc(/C=C/[C@@H]2C[C@H]2C=O)cc1

conformer	shape	energy above the lowest (kJ/mol)
1	C4-C5-C6-C7 173°; C6-C7-C8-C9 -152°; C9-C10-C11-O12 27°	0.00
2	C4-C5-C6-C7 165°; C6-C7-C8-C9 -24°; C9-C10-C11-O12 -148°	5.56
3	C4-C5-C6-C7 -18°; C6-C7-C8-C9 -25°; C9-C10-C11-O12 -148°	5.61
4	C4-C5-C6-C7 -11°; C6-C7-C8-C9 -26°; C9-C10-C11-O12 -148°	5.68
5	C4-C5-C6-C7 -163°; C6-C7-C8-C9 38°; C9-C10-C11-O12 29°	7.60